Reaction enthalpies from bond strengths (computed, isolated molecules, 298.15 K, bond dissociation enthalpies in kJ/mol, ±2 kJ/mol)

C=CC(NC=CS)C(F)F + CCl (chloromethane) -> CNC=CS + C=CC(Cl)C(F)F; broken N-C in C=CC(NC=CS)C(F)F 212, C-Cl in CCl (chloromethane) 350; formed N-C in CNC=CS 264, C-Cl in C=CC(Cl)C(F)F 289; ΔH 562 - 553 = 9 kJ/mol

C=CC(NC=CSC)C(=O)OC + F (hydrogen fluoride) -> C=CC(NC=CF)C(=O)OC + CS (methanethiol); broken C-S in C=CC(NC=CSC)C(=O)OC 363, F-H in F (hydrogen fluoride) 570; formed C-F in C=CC(NC=CF)C(=O)OC 510, S-H in CS (methanethiol) 360; ΔH 933 - 870 = 63 kJ/mol

C=CC(NC=C[N+](=O)[O-])P(C)C + [H][H] (hydrogen) -> C=CCNC=C[N+](=O)[O-] + CPC; broken C-P in C=CC(NC=C[N+](=O)[O-])P(C)C 215, H-H in [H][H] (hydrogen) 435; formed C-H in C=CCNC=C[N+](=O)[O-] 326, P-H in CPC 335; ΔH 650 - 661 = -11 kJ/mol

C=CC(NC=C[SiH3])[N+](=O)[O-] + [H][H] (hydrogen) -> O=[NH+][O-] + C=CCNC=C[SiH3]; broken N-C in C=CC(NC=C[SiH3])[N+](=O)[O-] 172, H-H in [H][H] (hydrogen) 435; formed N-H in O=[NH+][O-] 294, C-H in C=CCNC=C[SiH3] 325; ΔH 607 - 619 = -12 kJ/mol